**Bond dissociation enthalpy by substituent, computed (gas phase, 298.15 K, ±0.02 eV)**

| substituent | molecule | product | bond dissociation enthalpy (eV) |
| --- | --- | --- | --- |
| dimethylamino | CN(C)c1ccc(OS(C)(=O)=O)cc1 | CN(C)c1[c]cc(OS(C)(=O)=O)cc1 + [H] | 4.839 |
| acetyl | CC(=O)c1ccc(OS(C)(=O)=O)cc1 | CC(=O)c1[c]cc(OS(C)(=O)=O)cc1 + [H] | 4.865 |
| cyclopropyl | CS(=O)(=O)Oc1ccc(C2CC2)cc1 | CS(=O)(=O)Oc1c[c]c(C2CC2)cc1 + [H] | 4.880 |
| H | CS(=O)(=O)Oc1ccccc1 | CS(=O)(=O)Oc1c[c]ccc1 + [H] | 4.907 |
| acetamido | CC(=O)Nc1ccc(OS(C)(=O)=O)cc1 | CC(=O)Nc1[c]cc(OS(C)(=O)=O)cc1 + [H] | 4.927 |
| hydroxy | CS(=O)(=O)Oc1ccc(O)cc1 | CS(=O)(=O)Oc1c[c]c(O)cc1 + [H] | 4.929 |
| formyl | CS(=O)(=O)Oc1ccc(C=O)cc1 | CS(=O)(=O)Oc1c[c]c(C=O)cc1 + [H] | 4.932 |
| bromo | CS(=O)(=O)Oc1ccc(Br)cc1 | CS(=O)(=O)Oc1c[c]c(Br)cc1 + [H] | 4.962 |

| substituent | molecule | product | bond dissociation enthalpy (eV) |
| --- | --- | --- | --- |
| methoxy | CCC(COC)OC(C)=O | CC[CH]COC + CC([O])=O | 3.923 |
| propargyl | C#CCCC(CC)OC(C)=O | C#CCC[CH]CC + CC([O])=O | 3.925 |
| H | CCC(C)OC(C)=O | C[CH]CC + CC([O])=O | 3.930 |
| vinyl | C=CCC(CC)OC(C)=O | C=CC[CH]CC + CC([O])=O | 3.952 |
| 4-pyridyl | CCC(Cc1ccncc1)OC(C)=O | CC[CH]Cc1ccncc1 + CC([O])=O | 3.958 |
| aminomethyl | CCC(CCN)OC(C)=O | CC[CH]CCN + CC([O])=O | 3.959 |
| 4-(trifluoromethyl)phenyl | CCC(Cc1ccc(C(F)(F)F)cc1)OC(C)=O | CC[CH]Cc1ccc(C(F)(F)F)cc1 + CC([O])=O | 3.964 |
| hydroxymethyl | CCC(CCO)OC(C)=O | CC[CH]CCO + CC([O])=O | 4.066 |

| substituent | molecule | product | bond dissociation enthalpy (eV) |
| --- | --- | --- | --- |
| 4-chlorophenyl | N#CCCC(CN)c1ccc(Cl)cc1 | N#CCC[CH]c1ccc(Cl)cc1 + [CH2]N | 3.103 |
| silyl | N#CCCC([SiH3])CN | N#CCC[CH][SiH3] + [CH2]N | 3.415 |
| cyclopropyl | N#CCCC(CN)C1CC1 | N#CCC[CH]C1CC1 + [CH2]N | 3.473 |
| methyl | CC(CN)CCC#N | C[CH]CCC#N + [CH2]N | 3.527 |
| carboxymethyl | N#CCCC(CN)CC(=O)O | N#CCC[CH]CC(=O)O + [CH2]N | 3.554 |
| H | N#CCCCCN | [CH2]CCC#N + [CH2]N | 3.599 |